Computed bond dissociation enthalpy by substituent (isolated molecules, 298.15 K, ±1.8 kJ/mol)

substituent: molecule, product, bond dissociation enthalpy (kJ/mol)
- fluoro: OCCCCCF, [CH2]CCO + [CH2]CF, 376
- dimethylamino: CN(C)CCCCCO, [CH2]CN(C)C + [CH2]CCO, 376
- aminomethyl: NCCCCCCO, [CH2]CCN + [CH2]CCO, 381
- carboxy: O=C(O)CCCCCO, [CH2]CC(=O)O + [CH2]CCO, 375
- tert-butyl: CC(C)(C)CCCCCO, [CH2]CC(C)(C)C + [CH2]CCO, 369